## Effects of one substituent (calculated, isolated molecules, 298.15 K, ±0.6 kcal/mol)

### Bond dissociation enthalpy

| substituent | molecule | product | bond dissociation enthalpy (kcal/mol) |
| --- | --- | --- | --- |
| cyclopropyl | C=CC(O)C1CC1 | C=[C]C(O)C1CC1 + [H] | 109.0 |
| 4-methylphenyl | C=CC(O)c1ccc(C)cc1 | C=[C]C(O)c1ccc(C)cc1 + [H] | 109.1 |
| vinyl | C=CC(O)C=C | C=[C]C(O)C=C + [H] | 109.3 |
| 4-chlorophenyl | C=CC(O)c1ccc(Cl)cc1 | C=[C]C(O)c1ccc(Cl)cc1 + [H] | 109.3 |
| 2-thienyl | C=CC(O)c1cccs1 | C=[C]C(O)c1cccs1 + [H] | 109.5 |
| cyanomethyl | C=CC(O)CC#N | C=[C]C(O)CC#N + [H] | 109.5 |
| 4-pyridyl | C=CC(O)c1ccncc1 | C=[C]C(O)c1ccncc1 + [H] | 109.6 |
| chloromethyl | C=CC(O)CCl | C=[C]C(O)CCl + [H] | 109.8 |
| 2-furyl | C=CC(O)c1ccco1 | C=[C]C(O)c1ccco1 + [H] | 109.8 |
| methylthio | C=CC(O)SC | C=[C]C(O)SC + [H] | 110.2 |
| hydroxy | C=CC(O)O | C=[C]C(O)O + [H] | 110.8 |
| methylsulfonyl | C=CC(O)S(C)(=O)=O | C=[C]C(O)S(C)(=O)=O + [H] | 111.6 |

| substituent | molecule | product | bond dissociation enthalpy (kcal/mol) |
| --- | --- | --- | --- |
| acetamido | CC(=O)NCC(=N)c1ccc([N+](=O)[O-])cc1 | CC(=O)NCC(=[N])c1ccc([N+](=O)[O-])cc1 + [H] | 91.7 |
| H | CC(=N)c1ccc([N+](=O)[O-])cc1 | CC(=[N])c1ccc([N+](=O)[O-])cc1 + [H] | 92.2 |
| isopropenyl | C=C(C)CC(=N)c1ccc([N+](=O)[O-])cc1 | C=C(C)CC(=[N])c1ccc([N+](=O)[O-])cc1 + [H] | 92.4 |
| 4-pyridyl | N=C(Cc1ccncc1)c1ccc([N+](=O)[O-])cc1 | [N]=C(Cc1ccncc1)c1ccc([N+](=O)[O-])cc1 + [H] | 92.5 |
| 2-thienyl | N=C(Cc1cccs1)c1ccc([N+](=O)[O-])cc1 | [N]=C(Cc1cccs1)c1ccc([N+](=O)[O-])cc1 + [H] | 92.9 |
| 2-furyl | N=C(Cc1ccco1)c1ccc([N+](=O)[O-])cc1 | [N]=C(Cc1ccco1)c1ccc([N+](=O)[O-])cc1 + [H] | 93.0 |

### Imine formation with methylamine with CN

| substituent | molecule | product | reaction enthalpy (kcal/mol) |
| --- | --- | --- | --- |
| H | Nc1ccc(CC=O)cc1 | CN=CCc1ccc(N)cc1 + O | -5.0 |
| vinyl | C=CC(=O)Cc1ccc(N)cc1 | C=CC(Cc1ccc(N)cc1)=NC + O | -1.6 |
| hydroxymethyl | Nc1ccc(CC(=O)CO)cc1 | CN=C(CO)Cc1ccc(N)cc1 + O | -1.3 |
| allyl | C=CCC(=O)Cc1ccc(N)cc1 | C=CCC(Cc1ccc(N)cc1)=NC + O | -0.9 |
| propynyl | CC#CC(=O)Cc1ccc(N)cc1 | CC#CC(Cc1ccc(N)cc1)=NC + O | -0.8 |
| phenyl | Nc1ccc(CC(=O)c2ccccc2)cc1 | CN=C(Cc1ccc(N)cc1)c1ccccc1 + O | -0.2 |